Computed bond dissociation enthalpies (isolated molecules, 298.15 K, machine-learned potential, ±0.02 eV)

**CC(=O)Nc1ccc(C=O)cn1**

| bond | radicals formed | bond dissociation enthalpy (eV) |
| --- | --- | --- |
| C-C | [CH3] + O=[C]Nc1ccc(C=O)cn1 | 3.868 |
| C-N | C[C]=O + [NH]c1ccc(C=O)cn1 | 3.819 |
| C-N | CC([NH])=O + O=Cc1cc[c]nc1 | 4.857 |
| C-C | CC(=O)Nc1cc[c]cn1 + [CH]=O | 4.360 |
| C-H | [CH2]C(=O)Nc1ccc(C=O)cn1 + [H] | 4.262 |
| N-H | CC(=O)[N]c1ccc(C=O)cn1 + [H] | 4.482 |
| C-H | CC(=O)Nc1[c]cc(C=O)cn1 + [H] | 4.953 |
| C-H | CC(=O)Nc1c[c]c(C=O)cn1 + [H] | 4.915 |
| C-H | CC(=O)Nc1ccc([C]=O)cn1 + [H] | 3.944 |
| C-H | CC(=O)Nc1ccc(C=O)[c]n1 + [H] | 4.685 |

**NC(=O)c1cncn1C(=O)CCl**

| bond | radicals formed | bond dissociation enthalpy (eV) |
| --- | --- | --- |
| C-N | [NH2] + O=[C]c1cncn1C(=O)CCl | 4.340 |
| C-C | N[C]=O + O=C(CCl)n1[c]cnc1 | 4.673 |
| C-N | NC(=O)C1=CN=C[N]1 + O=[C]CCl | 3.341 |
| C-C | NC(=O)c1cncn1[C]=O + [CH2]Cl | 3.693 |
| C-Cl | [CH2]C(=O)n1cncc1C(N)=O + [Cl] | 3.313 |
| N-H | [NH]C(=O)c1cncn1C(=O)CCl + [H] | 4.862 |
| C-H | NC(=O)c1[c]ncn1C(=O)CCl + [H] | 5.068 |
| C-H | NC(=O)c1cn[c]n1C(=O)CCl + [H] | 5.083 |
| C-H | NC(=O)c1cncn1C(=O)[CH]Cl + [H] | 3.991 |

**CC(=O)CN(C)C**

| bond | radicals formed | bond dissociation enthalpy (eV) |
| --- | --- | --- |
| C-C | [CH3] + CN(C)C[C]=O | 3.600 |
| C-C | C[C]=O + [CH2]N(C)C | 3.229 |
| C-N | [CH2]C(C)=O + C[N]C | 3.167 |
| C-N | C[N]CC(C)=O + [CH3] | 3.402 |
| C-H | [CH2]C(=O)CN(C)C + [H] | 4.146 |
| C-H | CC(=O)[CH]N(C)C + [H] | 3.394 |
| C-H | [CH2]N(C)CC(C)=O + [H] | 4.035 |

**CC(C)C1CCCC(C(N)=O)C1**

| bond | radicals formed | bond dissociation enthalpy (eV) |
| --- | --- | --- |
| C-C | [CH3] + C[CH]C1CCCC(C(N)=O)C1 | 3.771 |
| C-C | C[CH]C + NC(=O)C1C[CH]CCC1 | 3.703 |
| C-C | CC(C)C1C[CH]CCC1 + N[C]=O | 3.741 |
| C-N | CC(C)C1CCCC([C]=O)C1 + [NH2] | 4.256 |
| C-H | [CH2]C(C)C1CCCC(C(N)=O)C1 + [H] | 4.385 |
| C-H | C[C](C)C1CCCC(C(N)=O)C1 + [H] | 4.172 |
| C-H | CC(C)[C]1CCCC(C(N)=O)C1 + [H] | 4.196 |
| C-H | CC(C)C1[CH]CCC(C(N)=O)C1 + [H] | 4.288 |
| C-H | CC(C)C1C[CH]CC(C(N)=O)C1 + [H] | 4.279 |
| C-H | CC(C)C1CC[CH]C(C(N)=O)C1 + [H] | 4.290 |
| C-H | CC(C)C1CCC[C](C(N)=O)C1 + [H] | 3.997 |
| N-H | CC(C)C1CCCC(C([NH])=O)C1 + [H] | 4.839 |
| C-H | CC(C)C1[CH]C(C(N)=O)CCC1 + [H] | 4.281 |